# Calculated geometry (gas phase, Å, at the energy minimum)

## CC(=O)N[C@H]1C[C@@H](S(C)(=O)=O)OC1=O, C7H11NO5S

25
C7H11NO5S
S 1.1064 0.4135 1.9114
O -2.6664 -0.6768 -2.3778
O 1.4732 1.5543 -0.4177
H -1.9070 -3.3132 -2.4243
H -3.1729 -3.0206 -1.2389
C -1.9472 -1.3424 -1.6554
H 0.7816 2.6405 1.1754
O 0.3798 0.6814 3.1156
C -0.8027 1.4099 0.2337
H -1.3984 0.8838 0.9755
H 3.3360 0.6444 1.2182
C 0.6276 1.6705 0.7087
C -0.6112 0.5991 -1.0512
H -1.4923 -3.2432 -0.7019
H 2.9432 1.6909 2.6282
O 1.4534 0.4535 -2.3704
O 0.9711 -0.8617 1.2569
H -0.3681 -1.3600 -0.3175
H -1.2222 0.9794 -1.8680
C 2.8211 0.7128 2.1717
C 0.8584 0.8166 -1.4096
H 3.1556 -0.0684 2.8503
C -2.1308 -2.8268 -1.4773
H -1.2795 2.3634 0.0204
N -0.9088 -0.8008 -0.9560

Rotational constants (GHz): 1.069, 0.421, 0.368

## CC(=O)N[C@H]1C[C@H]([N+](=O)[O-])C(=O)O1, C6H8N2O5

21
C6H8N2O5
H -0.9011 2.4615 2.7515
N 1.7300 -1.4672 -2.2851
H -1.4432 3.3764 1.3435
O 0.8343 -1.0628 0.9855
H -2.4945 2.1295 2.0591
C 1.7662 -0.7649 0.0504
O 0.0398 1.6970 0.0990
H -0.6016 -1.8484 -1.4981
C -0.3727 -0.8807 -1.0596
O 2.3611 -0.9630 -3.1948
H -1.0409 -0.1270 -1.4596
H -1.0006 -1.8986 0.7678
C -1.4685 2.4038 1.8229
O 2.9320 -0.7158 0.2787
C -0.8069 1.3997 0.9200
N -1.2114 0.0998 1.0853
C 1.0837 -0.5412 -1.2995
H -1.7560 -0.1172 1.9012
O 1.5817 -2.6656 -2.0950
H 1.2687 0.4671 -1.6439
C -0.5001 -0.9823 0.4707

Rotational constants (GHz): 1.719, 0.500, 0.496

## CC(=O)O[C@H]1C[C@@H](C#N)OC1=O, C7H7NO4

19
C7H7NO4
C 1.5899 0.8685 0.2705
H -3.0836 -0.7505 0.3579
C -1.0592 -0.3938 1.1398
H 2.7976 1.1938 -1.4463
H -1.3744 -0.9793 2.0019
O -1.6610 -1.8039 -0.6531
H 0.8932 -1.3984 1.2811
O 0.2007 -3.0492 -0.7938
N -2.0626 1.4329 -1.6624
C -2.0666 0.5223 -0.9510
C -0.3542 -2.0897 -0.3658
H 2.8260 2.5101 -0.2416
H 1.4158 2.2702 -1.3061
C 2.2065 1.7765 -0.7437
C 0.1971 -1.0000 0.5504
O 1.6852 0.9478 1.4653
O 0.8587 -0.1006 -0.3402
H -0.9412 0.6435 1.4344
C -2.0679 -0.6001 0.0028

Rotational constants (GHz): 1.262, 0.825, 0.643

## CC(=O)O[C@H]1C[C@H](C(=O)O)C(=O)O1, C7H8O6

21
C7H8O6
H -3.5076 0.3161 0.9964
C 1.2272 -0.7710 0.2108
C 0.6738 0.9871 -1.2867
H 2.2892 -0.6582 0.4186
H 0.8324 0.7157 1.8191
C 0.4402 0.3395 0.8822
H 1.5299 0.4808 -3.3424
C -3.0485 0.1165 1.9629
O -1.1891 1.5068 2.6088
H 0.0349 -0.9930 -1.5891
H -3.6007 0.6218 2.7464
O 0.4475 1.4357 -0.0396
O -0.8910 -0.0948 1.0460
C 0.9548 -0.5019 -1.2592
O 0.6595 1.7034 -2.2514
C 2.0516 -0.9502 -2.2150
H 0.9053 -1.7490 0.5500
O 2.7889 -1.8543 -1.9418
O 2.1006 -0.3093 -3.3830
H -3.0586 -0.9593 2.1196
C -1.6404 0.6177 1.9473

Rotational constants (GHz): 1.884, 0.428, 0.392

## CC(=O)O[C@H]1C[C@@H](C(=O)O)C(=O)O1, C7H8O6

21
C7H8O6
H 2.3255 -3.1303 -0.5536
C 2.8748 -2.5508 0.1854
C 0.3609 0.0486 0.6484
C 0.1145 1.2501 -0.2479
O 1.3215 -0.7865 0.0754
O -0.8847 -0.6757 0.7034
C 1.9210 -1.6769 0.9325
C -2.0539 2.0525 -1.3597
H 3.3753 -3.2119 0.8827
O -3.3474 1.7716 -1.5120
H 0.7010 2.1114 0.0529
H 0.6357 0.2849 1.6728
H -3.5997 1.0640 -0.8885
O -1.4522 2.7656 -2.1117
H 3.5988 -1.9375 -0.3459
H -1.6379 2.1144 0.7072
C -1.3862 1.4538 -0.1280
O 1.6838 -1.7105 2.1049
H 0.3749 0.9939 -1.2728
O -3.0311 -0.3104 0.1975
C -1.8946 0.0795 0.2571

Rotational constants (GHz): 1.898, 0.415, 0.370